Calculated conformers (isolated molecules, atoms numbered as in the SMILES, hydrogens last, machine-learned potential, ±0.1 kcal/mol):

Cc1cccc(O[C@]2(N(C)C)CC[C@H]3CCNC[C@@H]3C2)c1:

conformer,shape,relative energy (kcal/mol)
1,C5-C6-O7-C8 95°; C6-O7-C8-N9 -174°; O7-C8-N9-C10 66°; O7 on C8 equatorial; N9 on C8 axial; C15 on C14 equatorial; C18 on C19 equatorial; C13 on C14 equatorial; C20 on C19 equatorial,0.00
2,C5-C6-O7-C8 -76°; C6-O7-C8-N9 -60°; O7-C8-N9-C10 78°; O7 on C8 equatorial; N9 on C8 axial; C15 on C14 equatorial; C18 on C19 equatorial; C13 on C14 equatorial; C20 on C19 equatorial,1.67
3,C5-C6-O7-C8 -109°; C6-O7-C8-N9 64°; O7-C8-N9-C10 58°; O7 on C8 equatorial; N9 on C8 axial; C15 on C14 equatorial; C18 on C19 equatorial; C13 on C14 equatorial; C20 on C19 equatorial,1.84
4,C5-C6-O7-C8 160°; C6-O7-C8-N9 68°; O7-C8-N9-C10 68°; O7 on C8 equatorial; N9 on C8 axial; C15 on C14 equatorial; C18 on C19 equatorial; C13 on C14 equatorial; C20 on C19 equatorial,3.45
5,C5-C6-O7-C8 35°; C6-O7-C8-N9 -73°; O7-C8-N9-C10 -66°; O7 on C8 equatorial; N9 on C8 axial; C15 on C14 equatorial; C18 on C19 equatorial; C13 on C14 equatorial; C20 on C19 equatorial,4.39

Cc1cccc(O[C@]2(N(C)C)CC[C@@H]3CCNC[C@H]3C2)c1:

conformer,shape,relative energy (kcal/mol)
1,C5-C6-O7-C8 37°; C6-O7-C8-N9 -74°; O7-C8-N9-C10 173°,0.00
2,C5-C6-O7-C8 -146°; C6-O7-C8-N9 -74°; O7-C8-N9-C10 175°,0.08
3,C5-C6-O7-C8 41°; C6-O7-C8-N9 -75°; O7-C8-N9-C10 174°,0.14
4,C5-C6-O7-C8 -35°; C6-O7-C8-N9 72°; O7-C8-N9-C10 58°,0.27